## Calculated electron affinities of radicals (gas phase, 298.15 K, ±2 kJ/mol)

radical: anion | electron affinity (kJ/mol)
CS(=O)(=O)[C]1CCN(Br)C1: CS(=O)(=O)[C-]1CCN(Br)C1 | 226
[CH2]S(=O)(=O)C1CCN(Br)C1: [CH2-]S(=O)(=O)C1CCN(Br)C1 | 248